# Enthalpies of isomers of C5H7BrN2O (computed, isolated molecules, 298.15 K, ±1.7 kJ/mol)

| isomer | enthalpy above the lowest of these (kJ/mol) |
| --- | --- |
| N#C[C@H]1CN(Br)CCO1 | 228 |
| C#CCNC(=O)NCBr | 167 |
| N#CN1CCO[C@H](Br)C1 | 155 |
| CN(CC#N)C(=O)CBr | 83 |
| CC(=O)N[C@H](C#N)CBr | 36 |
| CC(=O)N[C@H](Br)CC#N | 19 |
| N#CCC[C@H](Br)C(N)=O | 6 |
| N#CC[C@H](Br)CC(N)=O | 0 |